## Electron affinities of radicals (computed, isolated molecules, 298.15 K, ±0.4 kcal/mol)

{"radical": "C=CC(O)[CH]C(C)=O", "anion": "C=CC(O)[CH-]C(C)=O", "electron_affinity_kcal_per_mol": 52.8}
{"radical": "C=CC([O])N(C)C", "anion": "C=CC([O-])N(C)C", "electron_affinity_kcal_per_mol": 53.4}
{"radical": "[CH2]C(=O)CC(O)C=C", "anion": "C=CC(O)CC([CH2-])=O", "electron_affinity_kcal_per_mol": 56.4}
{"radical": "C=CC([O])CF", "anion": "C=CC([O-])CF", "electron_affinity_kcal_per_mol": 56.8}
{"radical": "C=CC([O])CC(C)=O", "anion": "C=CC([O-])CC(C)=O", "electron_affinity_kcal_per_mol": 59.1}
{"radical": "C=CC([O])CCl", "anion": "C=CC([O-])CCl", "electron_affinity_kcal_per_mol": 60.8}
{"radical": "C=CC([O])F", "anion": "C=CC([O-])F", "electron_affinity_kcal_per_mol": 65.2}